## Calculated effects of one substituent (gas phase, 298.15 K, machine-learned potential, ±2 kJ/mol)

### Bond dissociation enthalpy

substituent	molecule	product	bond dissociation enthalpy (kJ/mol)
dimethylamino	C#Cc1cncc(N(C)C)c1	C#Cc1cn[c]c(N(C)C)c1 + [H]	437.9
carbamoyl	C#Cc1cncc(C(N)=O)c1	C#Cc1cn[c]c(C(N)=O)c1 + [H]	440.0
tert-butyl	C#Cc1cncc(C(C)(C)C)c1	C#Cc1cn[c]c(C(C)(C)C)c1 + [H]	442.6
methoxy	C#Cc1cncc(OC)c1	C#Cc1cn[c]c(OC)c1 + [H]	444.1
hydroxy	C#Cc1cncc(O)c1	C#Cc1cn[c]c(O)c1 + [H]	445.6
methylthio	C#Cc1cncc(SC)c1	C#Cc1cn[c]c(SC)c1 + [H]	445.7
acetyl	C#Cc1cncc(C(C)=O)c1	C#Cc1cn[c]c(C(C)=O)c1 + [H]	446.4
amino	C#Cc1cncc(N)c1	C#Cc1cn[c]c(N)c1 + [H]	446.5
vinyl	C#Cc1cncc(C=C)c1	C#Cc1cn[c]c(C=C)c1 + [H]	446.6
isopropyl	C#Cc1cncc(C(C)C)c1	C#Cc1cn[c]c(C(C)C)c1 + [H]	446.7
methyl	C#Cc1cncc(C)c1	C#Cc1cn[c]c(C)c1 + [H]	448.5
hydroxymethyl	C#Cc1cncc(CO)c1	C#Cc1cn[c]c(CO)c1 + [H]	448.6
cyclopropyl	C#Cc1cncc(C2CC2)c1	C#Cc1cn[c]c(C2CC2)c1 + [H]	449.9
H	C#Cc1cccnc1 (3-ethynylpyridine)	C#Cc1cc[c]nc1 + [H]	450.9
acetoxy	C#Cc1cncc(OC(C)=O)c1	C#Cc1cn[c]c(OC(C)=O)c1 + [H]	452.8
trifluoromethyl	C#Cc1cncc(C(F)(F)F)c1	C#Cc1cn[c]c(C(F)(F)F)c1 + [H]	454.0
chloro	C#Cc1cncc(Cl)c1	C#Cc1cn[c]c(Cl)c1 + [H]	456.0
cyano	C#Cc1cncc(C#N)c1	C#Cc1cn[c]c(C#N)c1 + [H]	456.7
formyl	C#Cc1cncc(C=O)c1	C#Cc1cn[c]c(C=O)c1 + [H]	458.1
nitro	C#Cc1cncc([N+](=O)[O-])c1	C#Cc1cn[c]c([N+](=O)[O-])c1 + [H]	459.4

substituent	molecule	product	bond dissociation enthalpy (kJ/mol)
acetoxy	CC(=O)OC1CCN(N(C)C)C1	CC(=O)OC1[CH]N(N(C)C)CC1 + [H]	369.1
methylsulfonyl	CN(C)N1CCC(S(C)(=O)=O)C1	CN(C)N1[CH]C(S(C)(=O)=O)CC1 + [H]	369.7
methoxy	COC1CCN(N(C)C)C1	COC1[CH]N(N(C)C)CC1 + [H]	371.4
formyl	CN(C)N1CCC(C=O)C1	CN(C)N1[CH]C(C=O)CC1 + [H]	371.5
mercapto	CN(C)N1CCC(S)C1	CN(C)N1[CH]C(S)CC1 + [H]	371.5
nitro	CN(C)N1CCC([N+](=O)[O-])C1	CN(C)N1[CH]C([N+](=O)[O-])CC1 + [H]	371.6
acetyl	CC(=O)C1CCN(N(C)C)C1	CC(=O)C1[CH]N(N(C)C)CC1 + [H]	371.8
carboxy	CN(C)N1CCC(C(=O)O)C1	CN(C)N1[CH]C(C(=O)O)CC1 + [H]	374.9
methoxycarbonyl	COC(=O)C1CCN(N(C)C)C1	COC(=O)C1[CH]N(N(C)C)CC1 + [H]	375.0
hydroxy	CN(C)N1CCC(O)C1	CN(C)N1[CH]C(O)CC1 + [H]	376.1
methylthio	CSC1CCN(N(C)C)C1	CSC1[CH]N(N(C)C)CC1 + [H]	376.2
tert-butyl	CN(C)N1CCC(C(C)(C)C)C1	CN(C)N1[CH]C(C(C)(C)C)CC1 + [H]	376.5
vinyl	C=CC1CCN(N(C)C)C1	C=CC1[CH]N(N(C)C)CC1 + [H]	377.1
trifluoromethyl	CN(C)N1CCC(C(F)(F)F)C1	CN(C)N1[CH]C(C(F)(F)F)CC1 + [H]	377.2
aminomethyl	CN(C)N1CCC(CN)C1	CN(C)N1[CH]C(CN)CC1 + [H]	377.9
methyl	CC1CCN(N(C)C)C1	CC1[CH]N(N(C)C)CC1 + [H]	378.1
cyclopropyl	CN(C)N1CCC(C2CC2)C1	CN(C)N1[CH]C(C2CC2)CC1 + [H]	379.7
acetamido	CC(=O)NC1CCN(N(C)C)C1	CC(=O)NC1[CH]N(N(C)C)CC1 + [H]	381.0
cyano	CN(C)N1CCC(C#N)C1	CN(C)N1[CH]C(C#N)CC1 + [H]	381.7
ethynyl	C#CC1CCN(N(C)C)C1	C#CC1[CH]N(N(C)C)CC1 + [H]	382.4

### Hydrogenation of the C=O bond with [H][H]

substituent	molecule	product	reaction enthalpy (kJ/mol)
4-(trifluoromethyl)phenyl	O=CC(Br)Cc1ccc(C(F)(F)F)cc1	OCC(Br)Cc1ccc(C(F)(F)F)cc1	-88.4
4-chlorophenyl	O=CC(Br)Cc1ccc(Cl)cc1	OCC(Br)Cc1ccc(Cl)cc1	-88.2
silyl	O=CC(Br)C[SiH3]	OCC(Br)C[SiH3]	-85.7
H	CC(Br)C=O	CC(Br)CO	-85.3
carboxymethyl	O=CC(Br)CCC(=O)O	O=C(O)CCC(Br)CO	-83.7
tert-butyl	CC(C)(C)CC(Br)C=O	CC(C)(C)CC(Br)CO	-81.9